Conformers (calculated, gas phase, atoms numbered as in the SMILES, hydrogens last, machine-learned potential, ±0.1 kcal/mol):

**C#CC[C@H](N)CC#N**

conformer: shape | ΔE (kcal/mol)
1: C2-C3-C4-N5 63°; C3-C4-N5-H13 -61°; C3-C4-C6-C7 180° | 0.00
2: C2-C3-C4-N5 58°; C3-C4-N5-H13 66°; C3-C4-C6-C7 -59° | 0.14
3: C2-C3-C4-N5 -178°; C3-C4-N5-H13 -178°; C3-C4-C6-C7 -179° | 0.14
4: C2-C3-C4-N5 -177°; C3-C4-N5-H13 59°; C3-C4-C6-C7 65° | 0.19
5: C2-C3-C4-N5 -59°; C3-C4-N5-H13 57°; C3-C4-C6-C7 64° | 0.19

16
C#CC[C@H](N)CC#N conformer 1, 0.00 kcal/mol
C 0.6388 2.1530 1.7338
C 0.2563 1.0160 1.6155
C -0.1972 -0.3604 1.4192
C -0.0397 -0.8167 -0.0334
N 1.3665 -0.8080 -0.3845
C -0.9335 0.0400 -0.9505
C -0.7969 -0.3763 -2.3433
N -0.6450 -0.7400 -3.4305
H 0.9721 3.1527 1.8641
H 0.3898 -1.0262 2.0502
H -1.2412 -0.4435 1.7240
H -0.3874 -1.8490 -0.0919
H 1.7423 0.1298 -0.3075
H 1.5025 -1.1153 -1.3389
H -0.6456 1.0886 -0.8660
H -1.9816 -0.0446 -0.6604

16
C#CC[C@H](N)CC#N conformer 2, 0.14 kcal/mol
C 2.1686 -1.1091 -1.1537
C 1.4987 -0.8267 -0.1919
C 0.6233 -0.4770 0.9243
C -0.7820 -0.0779 0.4378
N -1.4664 -1.1025 -0.3336
C -0.7384 1.1873 -0.4238
C -0.1710 2.3239 0.2978
N 0.2821 3.1976 0.9044
H 2.7861 -1.3570 -1.9812
H 0.5339 -1.3332 1.5941
H 1.0664 0.3393 1.4976
H -1.3867 0.1333 1.3204
H -1.6664 -1.9055 0.2476
H -0.8620 -1.4278 -1.0804
H -1.7491 1.4312 -0.7439
H -0.1371 1.0040 -1.3155

16
C#CC[C@H](N)CC#N conformer 3, 0.14 kcal/mol
C -2.6066 -0.4043 1.6210
C -1.7117 -0.7849 0.9093
C -0.6123 -1.2033 0.0442
C 0.1474 -0.0200 -0.5563
N 1.1899 -0.5448 -1.4263
C 0.8020 0.7989 0.5556
C 1.5212 1.9468 0.0065
N 2.0864 2.8300 -0.4811
H -3.4030 -0.0848 2.2461
H -1.0065 -1.8166 -0.7678
H 0.0919 -1.8249 0.5995
H -0.5717 0.6247 -1.0746
H 1.7330 0.2114 -1.8252
H 0.7815 -1.0509 -2.2011
H 1.5115 0.1697 1.0941
H 0.0470 1.1529 1.2560

16
C#CC[C@H](N)CC#N conformer 4, 0.19 kcal/mol
C -0.3530 -2.9783 0.0960
C 0.2549 -1.9374 0.1086
C 0.9404 -0.6477 0.0970
C 0.1568 0.4338 -0.6666
N 0.8544 1.7044 -0.7607
C -1.2191 0.6734 -0.0393
C -1.0869 1.2147 1.3140
N -0.9206 1.6434 2.3750
H -0.8718 -3.9046 0.0994
H 1.9198 -0.7613 -0.3700
H 1.1091 -0.3104 1.1228
H -0.0204 0.0739 -1.6808
H 1.7452 1.5912 -1.2247
H 1.0431 2.0758 0.1635
H -1.7793 -0.2589 0.0108
H -1.7727 1.3878 -0.6451

**C#CC[C@H](N)CC(=O)OC**

1: C2-C3-C4-N5 -63°; C3-C4-N5-H15 171°; C3-C4-C6-C7 -177°; C4-C6-C7-O8 1°; C6-C7-O9-C10 -180° | 0.00
2: C2-C3-C4-N5 -178°; C3-C4-N5-H15 57°; C3-C4-C6-C7 -176°; C4-C6-C7-O8 -2°; C6-C7-O9-C10 180°; hydrogen bond N5-H···O8 2.29 Å | 0.18
3: C2-C3-C4-N5 -176°; C3-C4-N5-H15 -58°; C3-C4-C6-C7 65°; C4-C6-C7-O8 5°; C6-C7-O9-C10 -179°; hydrogen bond N5-H···O8 2.27 Å | 0.68
4: C2-C3-C4-N5 -60°; C3-C4-N5-H15 -59°; C3-C4-C6-C7 65°; C4-C6-C7-O8 9°; C6-C7-O9-C10 -178°; hydrogen bond N5-H···O8 2.28 Å | 0.75
5: C2-C3-C4-N5 61°; C3-C4-N5-H15 -56°; C3-C4-C6-C7 -64°; C4-C6-C7-O8 -14°; C6-C7-O9-C10 178° | 0.82